Bond lengths and angles (calculated, isolated molecules, atoms numbered as in the SMILES, hydrogens last):

C#CCCC(=N)C(=O)O

bond	length (Å)
C1#C2	1.205
C2-C3	1.461
C3-C4	1.539
C4-C5	1.496
C5=N6	1.272
C5-C7	1.517
C7=O8	1.202
C7-O9	1.330

angle	value (degrees)
C1-C2-C3	177.3
C2-C3-C4	111.7
C3-C4-C5	111.2
C4-C5-N6	127.8
C4-C5-C7	116.9
N6-C5-C7	115.3
C5-C7-O8	122.4
C5-C7-O9	114.0
O8-C7-O9	123.6

C#CCCC(=N)CF

bond	length (Å)
C1#C2	1.205
C2-C3	1.461
C3-C4	1.525
C4-C5	1.502
C5=N6	1.269
C5-C7	1.507
C7-F8	1.378

angle	value (degrees)
C1-C2-C3	178.5
C2-C3-C4	111.3
C3-C4-C5	112.9
C4-C5-N6	121.4
C4-C5-C7	114.7
N6-C5-C7	123.9
C5-C7-F8	110.8

C#CCCC(=N)OC(F)(F)F

bond	length (Å)
C1#C2	1.205
C2-C3	1.460
C3-C4	1.535
C4-C5	1.498
C5=N6	1.256
C5-O7	1.383
O7-C8	1.364
C8-F9	1.322
C8-F10	1.325
C8-F11	1.323

angle	value (degrees)
C1-C2-C3	177.6
C2-C3-C4	111.8
C3-C4-C5	112.3
C4-C5-N6	130.3
C4-C5-O7	108.6
N6-C5-O7	121.1
C5-O7-C8	119.8
O7-C8-F9	112.6
O7-C8-F10	106.1
O7-C8-F11	112.5
F9-C8-F10	108.3
F9-C8-F11	108.9
F10-C8-F11	108.2

C=C(C)C(=N)CB(O)O

bond	length (Å)
C1=C2	1.339
C2-C3	1.502
C2-C4	1.488
C4=N5	1.283
C4-C6	1.506
C6-B7	1.588
B7-O8	1.367
B7-O9	1.350

angle	value (degrees)
C1-C2-C3	121.0
C1-C2-C4	121.1
C3-C2-C4	117.9
C2-C4-N5	121.9
C2-C4-C6	119.1
N5-C4-C6	119.0
C4-C6-B7	117.9
C6-B7-O8	115.7
C6-B7-O9	124.3
O8-B7-O9	120.0

C=C(C)C(=N)CN(C)C

bond	length (Å)
C1=C2	1.340
C2-C3	1.498
C2-C4	1.480
C4=N5	1.277
C4-C6	1.520
C6-N7	1.450
N7-C8	1.456
N7-C9	1.452

angle	value (degrees)
C1-C2-C3	121.9
C1-C2-C4	121.5
C3-C2-C4	116.6
C2-C4-N5	118.5
C2-C4-C6	118.8
N5-C4-C6	122.7
C4-C6-N7	112.2
C6-N7-C8	110.6
C6-N7-C9	110.9
C8-N7-C9	109.9

C=C(C)C(=N)COC

bond	length (Å)
C1=C2	1.340
C2-C3	1.498
C2-C4	1.480
C4=N5	1.276
C4-C6	1.512
C6-O7	1.403
O7-C8	1.410

angle	value (degrees)
C1-C2-C3	122.1
C1-C2-C4	121.4
C3-C2-C4	116.4
C2-C4-N5	118.9
C2-C4-C6	118.3
N5-C4-C6	122.9
C4-C6-O7	109.2
C6-O7-C8	111.6